# Calculated conformers of C=C[C@H](S/C=C\[S@](C)=O)S(C)(=O)=O (gas phase, atoms numbered as in the SMILES, hydrogens last, ±0.1 kcal/mol)

conformer	shape	energy above the lowest (kcal/mol)
1	C1-C2-C3-S4 -142°; C2-C3-S4-C5 163°; C3-S4-C5-C6 -165°; C5-C6-S7-C8 -112°; C2-C3-S10-C11 58°	0.00
2	C1-C2-C3-S4 -126°; C2-C3-S4-C5 -61°; C3-S4-C5-C6 178°; C5-C6-S7-C8 -104°; C2-C3-S10-C11 175°	0.07
3	C1-C2-C3-S4 -121°; C2-C3-S4-C5 171°; C3-S4-C5-C6 145°; C5-C6-S7-C8 -85°; C2-C3-S10-C11 -58°	0.09
4	C1-C2-C3-S4 -1°; C2-C3-S4-C5 163°; C3-S4-C5-C6 -84°; C5-C6-S7-C8 -179°; C2-C3-S10-C11 62°	0.24
5	C1-C2-C3-S4 63°; C2-C3-S4-C5 170°; C3-S4-C5-C6 145°; C5-C6-S7-C8 -86°; C2-C3-S10-C11 -51°	1.11